# Enthalpies of homolysis of COC(=O)c1cc(C)nc(N)c1, calculated (isolated molecules, 298.15 K, some bonds left out, ±2 kJ/mol)

{"bond": "C-H", "radicals_formed": "COC(=O)c1[c]c(C)nc(N)c1 + [H]", "enthalpy_of_homolysis_kj_per_mol": 481.9}
{"bond": "C-H", "radicals_formed": "COC(=O)c1[c]c(N)nc(C)c1 + [H]", "enthalpy_of_homolysis_kj_per_mol": 479.0}
{"bond": "C-C", "radicals_formed": "CO[C]=O + Cc1c[c]cc(N)n1", "enthalpy_of_homolysis_kj_per_mol": 444.3}
{"bond": "C-N", "radicals_formed": "COC(=O)c1c[c]nc(C)c1 + [NH2]", "enthalpy_of_homolysis_kj_per_mol": 440.6}
{"bond": "C-O", "radicals_formed": "C[O] + Cc1cc([C]=O)cc(N)n1", "enthalpy_of_homolysis_kj_per_mol": 422.8}
{"bond": "C-C", "radicals_formed": "COC(=O)c1c[c]nc(N)c1 + [CH3]", "enthalpy_of_homolysis_kj_per_mol": 421.1}
{"bond": "N-H", "radicals_formed": "COC(=O)c1cc(C)nc([NH])c1 + [H]", "enthalpy_of_homolysis_kj_per_mol": 398.6}
{"bond": "C-H", "radicals_formed": "[CH2]c1cc(C(=O)OC)cc(N)n1 + [H]", "enthalpy_of_homolysis_kj_per_mol": 379.3}
{"bond": "C-O", "radicals_formed": "[CH3] + Cc1cc(C([O])=O)cc(N)n1", "enthalpy_of_homolysis_kj_per_mol": 368.0}